Reaction enthalpies from bond strengths (calculated, gas phase, 298.15 K, bond dissociation enthalpies in kJ/mol, ±2 kJ/mol):

O=[N+]([O-])C1CCCCC1 + Cl -> O=[N+]([O-])C1CCCC(Cl)C1 + [H][H]
Broken: C-H in O=[N+]([O-])C1CCCCC1 415.1, Cl-H in Cl 431.1
Formed: C-Cl in O=[N+]([O-])C1CCCC(Cl)C1 355.4, H-H in [H][H] 435.4
ΔH = 846.2 - 790.8 = 55.4 kJ/mol